Reaction enthalpies from bond strengths (calculated, isolated molecules, 298.15 K, bond dissociation enthalpies in kJ/mol, machine-learned potential, ±2 kJ/mol)

CCS(=O)(=O)NCC(N)=O + [H][H] -> CCS(=O)(=O)NC + NC=O: ΔH -9.1 kJ/mol
  broken: C-C in CCS(=O)(=O)NCC(N)=O 347.1, H-H in [H][H] 435.4
  formed: C-H in CCS(=O)(=O)NC 399.0, C-H in NC=O 392.6